Isomers, computed (isolated molecules, 298.15 K)

**C7H8N6O (±0.2 kcal/mol)**

| isomer | ΔH relative to the lowest isomer listed (kcal/mol) |
| --- | --- |
| NCc1nnc(/C=N/c2cocn2)[nH]1 | 0.0 |
| NCc1nnc(/C=N\c2cocn2)[nH]1 | 2.9 |

**C16H19N5OS (±0.3 kcal/mol)**

| isomer | ΔH relative to the lowest isomer listed (kcal/mol) |
| --- | --- |
| O=C(N[C@@H]1CC[C@@H]2CSCC[C@H]2N1)c1nnnc2ccccc12 | 0.0 |
| O=C(N[C@@H]1CC[C@H]2CSCC[C@@H]2N1)c1nnnc2ccccc12 | 1.6 |
| O=C(N[C@@H]1CC[C@@H]2CSCC[C@@H]2N1)c1nnnc2ccccc12 | 2.3 |
| O=C(N[C@@H]1CC[C@H]2CSCC[C@H]2N1)c1nnnc2ccccc12 | 6.4 |

**C12H24FO3PS (±0.3 kcal/mol)**

| isomer | ΔH relative to the lowest isomer listed (kcal/mol) |
| --- | --- |
| CP(C)[C@@]1(COCCF)CCCC[C@H]1S(C)(=O)=O | 0.0 |
| CP(C)[C@@]1(COCCF)CCCC[C@@H]1S(C)(=O)=O | 1.4 |

**C14H19NO2Si (±0.8 kcal/mol)**

| isomer | ΔH relative to the lowest isomer listed (kcal/mol) |
| --- | --- |
| CC(=O)O[C@@H](C[Si](C)(C)C)c1ccc(C#N)cc1 | 0.0 |
| C[Si](C)(C)[C@@H]1CCC=C1c1ccc([N+](=O)[O-])cc1 | 73.3 |
| C[Si](C)(C)/C=C/[C@@H]1C[C@@H]1c1ccc([N+](=O)[O-])cc1 | 97.0 |
| C[Si](C)(C)/C(=C/c1ccc([N+](=O)[O-])cc1)C1CC1 | 98.6 |

**C11H15N (±0.2 kcal/mol)**

| isomer | ΔH relative to the lowest isomer listed (kcal/mol) |
| --- | --- |
| CC/C=N/CCc1ccccc1 | 0.0 |
| CC/C=N\CCc1ccccc1 | 2.9 |

**C13H14O3 (±0.3 kcal/mol)**

| isomer | ΔH relative to the lowest isomer listed (kcal/mol) |
| --- | --- |
| CC(=O)/C=C/C(=O)OCc1ccc(C)cc1 | 0.0 |
| CC(=O)/C=C\C(=O)OCc1ccc(C)cc1 | 3.5 |

**C10H16O3 (±0.2 kcal/mol)**

| isomer | ΔH relative to the lowest isomer listed (kcal/mol) |
| --- | --- |
| COC(=O)[C@H]1CC[C@H](C(C)=O)CC1 | 0.0 |
| COC(=O)[C@H]1CC[C@@H](C(C)=O)CC1 | 1.2 |

**C14H22N4O (±0.3 kcal/mol)**

| isomer | ΔH relative to the lowest isomer listed (kcal/mol) |
| --- | --- |
| C[C@@H]([C@@H]1CCc2ncnnc2C1)[C@@H]1CC[C@H](CO)N1 | 0.0 |
| C[C@@H]([C@@H]1CCc2ncnnc2C1)[C@@H]1CC[C@@H](CO)N1 | 0.8 |
| C[C@@H]([C@@H]1CCc2ncnnc2C1)[C@H]1CC[C@@H](CO)N1 | 1.5 |
| C[C@@H]([C@H]1CCc2ncnnc2C1)[C@@H]1CC[C@H](CO)N1 | 2.4 |